Proton affinities, computed (isolated molecules, 298.15 K, from a machine-learned potential, ±0.019 eV):

C=C(C)CC(=N)N

{"ion_formed": "C=C(C)CC(N)=[NH2+]", "atom": "N", "proton_affinity_ev": 10.232}

C=CCCC(=N)N

{"ion_formed": "C=CCCC(N)=[NH2+]", "atom": "N", "proton_affinity_ev": 10.329}

CC#CCC(=N)N

{"ion_formed": "CC#CCC(N)=[NH2+]", "atom": "N", "proton_affinity_ev": 10.222}

CC(=O)CC(=N)N

{"ion_formed": "CC(=O)CC(N)=[NH2+]", "atom": "N", "proton_affinity_ev": 10.197}

CC(=O)NCC(=N)N

{"ion_formed": "CC(=O)NCC(N)=[NH2+]", "atom": "N", "proton_affinity_ev": 10.250}

CC(C)(C)CC(=N)N

{"ion_formed": "CC(C)(C)CC(N)=[NH2+]", "atom": "N", "proton_affinity_ev": 10.296}